Conformers, computed (gas phase, atoms numbered as in the SMILES, hydrogens last, machine-learned potential, ±0.1 kcal/mol):

C#CC[C@H](CC=O)CCF:

conformer	shape	energy above the lowest (kcal/mol)
1	C2-C3-C4-C5 60°; C3-C4-C5-C6 66°; C4-C5-C6-O7 5°; C3-C4-C8-C9 -171°; C4-C8-C9-F10 58°	0.00
2	C2-C3-C4-C5 60°; C3-C4-C5-C6 153°; C4-C5-C6-O7 -17°; C3-C4-C8-C9 -179°; C4-C8-C9-F10 -72°	0.18
3	C2-C3-C4-C5 -58°; C3-C4-C5-C6 -66°; C4-C5-C6-O7 7°; C3-C4-C8-C9 -176°; C4-C8-C9-F10 -73°	0.57
4	C2-C3-C4-C5 -55°; C3-C4-C5-C6 -62°; C4-C5-C6-O7 -1°; C3-C4-C8-C9 -65°; C4-C8-C9-F10 -58°	0.63
5	C2-C3-C4-C5 -63°; C3-C4-C5-C6 175°; C4-C5-C6-O7 113°; C3-C4-C8-C9 77°; C4-C8-C9-F10 -61°	1.25

C#CC[C@H](CC=O)C[S@](C)=O:

conformer	shape	energy above the lowest (kcal/mol)
1	C2-C3-C4-C5 -178°; C3-C4-C5-C6 172°; C4-C5-C6-O7 -9°; C3-C4-C8-S9 61°; C4-C8-S9-C10 -178°	0.00
2	C2-C3-C4-C5 -65°; C3-C4-C5-C6 167°; C4-C5-C6-O7 -2°; C3-C4-C8-S9 53°; C4-C8-S9-C10 175°	0.41
3	C2-C3-C4-C5 -176°; C3-C4-C5-C6 148°; C4-C5-C6-O7 -32°; C3-C4-C8-S9 -179°; C4-C8-S9-C10 62°	0.46
4	C2-C3-C4-C5 61°; C3-C4-C5-C6 146°; C4-C5-C6-O7 -30°; C3-C4-C8-S9 -179°; C4-C8-S9-C10 62°	0.68
5	C2-C3-C4-C5 -169°; C3-C4-C5-C6 -61°; C4-C5-C6-O7 -1°; C3-C4-C8-S9 -151°; C4-C8-S9-C10 75°	0.78

C#CC[C@H](CC=O)C[S@@](C)=O:

conformer	shape	energy above the lowest (kcal/mol)
1	C2-C3-C4-C5 59°; C3-C4-C5-C6 168°; C4-C5-C6-O7 -2°; C3-C4-C8-S9 -82°; C4-C8-S9-C10 -75°	0.00
2	C2-C3-C4-C5 -171°; C3-C4-C5-C6 -68°; C4-C5-C6-O7 10°; C3-C4-C8-S9 -172°; C4-C8-S9-C10 -179°	0.31
3	C2-C3-C4-C5 -59°; C3-C4-C5-C6 -68°; C4-C5-C6-O7 9°; C3-C4-C8-S9 -173°; C4-C8-S9-C10 179°	0.61
4	C2-C3-C4-C5 61°; C3-C4-C5-C6 151°; C4-C5-C6-O7 -24°; C3-C4-C8-S9 -179°; C4-C8-S9-C10 -180°	0.93
5	C2-C3-C4-C5 63°; C3-C4-C5-C6 169°; C4-C5-C6-O7 112°; C3-C4-C8-S9 -66°; C4-C8-S9-C10 -170°	1.17